Proton affinities, computed (gas phase, 298.15 K, machine-learned potential, ±0.5 kcal/mol)

**COc1cc(C(C)=O)on1**

ion formed	atom	proton affinity (kcal/mol)
COc1cc(C(C)=O)o[nH+]1	N	205.3
C[OH+]c1cc(C(C)=O)on1	O	170.3

**CC(=O)C1C(=O)NC1CCl**

ion formed	atom	proton affinity (kcal/mol)
CC(=O)C1C(=[OH+])NC1CCl	O	203.1
CC(=[OH+])C1C(=O)NC1CCl	O	198.3